**Computed bonds broken and formed (isolated molecules, 298.15 K, bond dissociation enthalpies in kcal/mol, machine-learned potential, ±0.5 kcal/mol)**

C=CC1CC(C(C)=O)CCC1CN + C -> CCN + C=CC1CCCC(C(C)=O)C1: ΔH 4.2 kcal/mol
  broken: C-C in C=CC1CC(C(C)=O)CCC1CN 81.7, C-H in C 104.7
  formed: C-C in CCN 82.5, C-H in C=CC1CCCC(C(C)=O)C1 99.7

NCCc1cccc(Cc2ccccc2)c1 + F -> FCc1ccccc1 + NCCc1ccccc1: ΔH 15.9 kcal/mol
  broken: C-C in NCCc1cccc(Cc2ccccc2)c1 90.9, F-H in F 136.3
  formed: C-F in FCc1ccccc1 98.9, C-H in NCCc1ccccc1 112.4

O=[N+]([O-])CC(F)Br + N -> NC(Br)C[N+](=O)[O-] + F: ΔH -10.0 kcal/mol
  broken: C-F in O=[N+]([O-])CC(F)Br 109.4, N-H in N 107.2
  formed: C-N in NC(Br)C[N+](=O)[O-] 90.3, F-H in F 136.3

CCCN(C)C + Cl -> CCl + CCN(C)C: ΔH 7.4 kcal/mol
  broken: C-C in CCCN(C)C 89.1, Cl-H in Cl 103.0
  formed: C-Cl in CCl 83.6, C-H in CCN(C)C 101.1